Geometry (calculated, gas phase, Å, at the energy minimum):

10
C4H4O2
H 1.138 -0.668 -1.050
C 0.457 -1.146 -0.345
O -1.897 -0.763 -0.469
O 1.581 1.975 0.843
H 0.196 -2.135 -0.705
H 0.971 -1.228 0.613
C -0.800 -0.325 -0.197
H -1.524 1.678 0.421
C 0.533 1.558 0.593
C -0.654 1.054 0.297
SMILES: CC(=O)C=C=O

17
C6H10O
H -0.395 -0.488 -2.050
H -1.089 -1.555 -0.829
H -0.429 2.108 -0.426
H 1.898 -0.747 -1.003
H 1.150 1.933 0.344
H -1.765 0.061 -1.083
H 0.960 1.542 -1.368
C -1.682 -0.439 1.605
H 0.077 0.392 2.209
C -0.840 -0.518 -1.056
C -0.478 0.023 1.358
H 2.122 -0.404 0.716
H 1.197 -1.823 0.217
O -2.751 -0.851 1.812
C 0.473 1.498 -0.392
C 0.135 0.051 -0.031
C 1.416 -0.783 -0.024
SMILES: CC(C)(C)C=C=O

11
C4H4O3
C 0.506 -0.214 -2.243
C 0.177 0.722 -0.041
O 0.182 1.629 0.750
H -0.828 -1.780 1.713
O -0.182 -0.542 0.264
C -0.571 -0.731 1.629
H 0.251 -0.481 2.294
H -1.426 -0.105 1.868
H 0.871 1.790 -1.846
O 0.466 -1.129 -2.942
C 0.554 0.843 -1.446
SMILES: COC(=O)C=C=O

9
C3H4O2
H 0.082 -0.102 -1.869
O -0.865 -0.128 -0.020
H -1.287 1.009 -1.635
H 0.290 1.366 -0.884
C -0.408 0.577 -1.168
O 0.856 0.026 2.890
C 0.161 -0.770 0.640
C 0.541 -0.332 1.828
H 0.630 -1.646 0.217
SMILES: COC=C=O

13
C4H7OP
C -0.677 1.050 1.126
H 1.457 -1.907 0.069
C 0.683 0.655 -1.330
C -1.789 0.592 0.600
P 0.900 0.411 0.478
H -0.714 1.773 1.923
C 0.616 -1.403 0.545
H 0.571 -1.722 1.585
O -2.711 0.124 0.070
H -0.244 0.216 -1.703
H 1.522 0.192 -1.848
H 0.688 1.720 -1.554
H -0.303 -1.702 0.039
SMILES: CP(C)C=C=O